**Heats of reaction, calculated (gas phase, 298.15 K, ±3 kJ/mol)**

reaction	heat of reaction (kJ/mol)	ΔG (kJ/mol)
CC(=O)CNC(=O)C[N+](=O)[O-] + C#N (hydrogen cyanide) = CC(O)(C#N)CNC(=O)C[N+](=O)[O-]	-51	4
CC(=O)CNC(=O)C[N+](=O)[O-] + O (water) = CC(=O)CN + O=C(O)C[N+](=O)[O-]	41	32